Geometry, calculated (gas phase, Å, at the energy minimum):

22
C7H11NO3
O -0.965 0.675 -0.389
H 1.140 -1.571 -0.360
H -3.327 -2.216 1.054
H 1.114 -0.914 1.256
C 3.017 0.427 -0.201
C -3.614 -0.099 0.450
H 1.150 1.249 -0.579
N 1.662 0.455 -0.233
O 3.625 -0.546 0.213
C -1.472 -1.472 0.510
O -3.663 0.273 -0.910
H -0.995 -2.418 0.732
H 4.417 2.000 0.045
H -4.641 -0.283 0.755
C 3.715 1.661 -0.713
H -2.782 0.607 -1.112
C -2.795 -1.343 0.694
C 0.898 -0.670 0.212
H -3.219 0.715 1.065
C -0.577 -0.390 0.067
H 3.028 2.467 -0.959
H 4.286 1.392 -1.599
SMILES: CC(=O)NCC(=O)/C=C\CO